# Conformers (computed, gas phase, atoms numbered as in the SMILES, hydrogens last, from a machine-learned potential, ±0.1 kcal/mol)

## O=Cc1csc(CO)n1

conformer: shape | energy above the lowest (kcal/mol)
1: O1-C2-C3-C4 0°; S5-C6-C7-O8 161°; C6-C7-O8-H14 23°; hydrogen bond O8-H···N9 2.17 Å | 0.00
2: O1-C2-C3-C4 -1°; S5-C6-C7-O8 -12°; C6-C7-O8-H14 168° | 0.52
3: O1-C2-C3-C4 180°; S5-C6-C7-O8 -173°; C6-C7-O8-H14 -10°; hydrogen bond O8-H···N9 2.09 Å | 1.98
4: O1-C2-C3-C4 1°; S5-C6-C7-O8 -79°; C6-C7-O8-H14 66° | 2.15
5: O1-C2-C3-C4 180°; S5-C6-C7-O8 -16°; C6-C7-O8-H14 168° | 2.83

## O=Cc1csc(S)n1

1: O1-C2-C3-C4 0°; S5-C6-S7-H11 -180° | 0.00
2: O1-C2-C3-C4 0°; S5-C6-S7-H11 0° | 0.37
3: O1-C2-C3-C4 179°; S5-C6-S7-H11 -178° | 2.18
4: O1-C2-C3-C4 180°; S5-C6-S7-H11 -1° | 2.86

## O=Cc1cscn1

1: O1-C2-C3-C4 0° | 0.00
2: O1-C2-C3-C4 -180° | 2.76

## O=Cc1nc(-c2ccccc2)cs1

1: O1-C2-C3-N4 180°; N4-C5-C6-C7 -163° | 0.00
2: O1-C2-C3-N4 -1°; N4-C5-C6-C7 -169° | 3.95

## O=Cc1nc(Br)cs1

1: O1-C2-C3-N4 180° | 0.00
2: O1-C2-C3-N4 1° | 4.35

## O=Cc1nc(C(F)(F)F)cs1

1: O1-C2-C3-N4 -180°; N4-C5-C6-F7 179° | 0.00
2: O1-C2-C3-N4 0°; N4-C5-C6-F7 -180° | 4.67